# Computed bond dissociation enthalpy by substituent (isolated molecules, 298.15 K, ±0.5 kcal/mol)

substituent,molecule,product,bond dissociation enthalpy (kcal/mol)
acetyl,CC(=O)c1nccc(CN)n1,CC(=O)c1nc[c]c(CN)n1 + [H],114.3
methyl,Cc1nccc(CN)n1,Cc1nc[c]c(CN)n1 + [H],114.3
formyl,NCc1ccnc(C=O)n1,NCc1[c]cnc(C=O)n1 + [H],114.5
methylsulfonyl,CS(=O)(=O)c1nccc(CN)n1,CS(=O)(=O)c1nc[c]c(CN)n1 + [H],114.8
carboxy,NCc1ccnc(C(=O)O)n1,NCc1[c]cnc(C(=O)O)n1 + [H],115.1
bromo,NCc1ccnc(Br)n1,NCc1[c]cnc(Br)n1 + [H],115.2
trifluoromethyl,NCc1ccnc(C(F)(F)F)n1,NCc1[c]cnc(C(F)(F)F)n1 + [H],115.2
methoxy,COc1nccc(CN)n1,COc1nc[c]c(CN)n1 + [H],115.5

substituent,molecule,product,bond dissociation enthalpy (kcal/mol)
acetoxy,CCCCCOC(C)=O,C[CH]CCCOC(C)=O + [H],98.6
methylsulfonyl,CCCCCS(C)(=O)=O,C[CH]CCCS(C)(=O)=O + [H],98.6
acetamido,CCCCCNC(C)=O,C[CH]CCCNC(C)=O + [H],98.6
tert-butyl,CCCCCC(C)(C)C,C[CH]CCCC(C)(C)C + [H],98.7
cyclopropyl,CCCCCC1CC1,C[CH]CCCC1CC1 + [H],98.7
vinyl,C=CCCCCC,C=CCCC[CH]C + [H],98.7
chloro,CCCCCCl,C[CH]CCCCl + [H],98.7
trifluoromethyl,CCCCCC(F)(F)F,C[CH]CCCC(F)(F)F + [H],98.8

substituent,molecule,product,bond dissociation enthalpy (kcal/mol)
nitro,O=C(NC(O)[N+](=O)[O-])c1ccccc1,O=[C]c1ccccc1 + [NH]C(O)[N+](=O)[O-],96.8
trifluoromethyl,O=C(NC(O)C(F)(F)F)c1ccccc1,O=[C]c1ccccc1 + [NH]C(O)C(F)(F)F,97.7
tert-butyl,CC(C)(C)C(O)NC(=O)c1ccccc1,CC(C)(C)C([NH])O + O=[C]c1ccccc1,98.0
acetoxy,CC(=O)OC(O)NC(=O)c1ccccc1,CC(=O)OC([NH])O + O=[C]c1ccccc1,98.0
isopropyl,CC(C)C(O)NC(=O)c1ccccc1,CC(C)C([NH])O + O=[C]c1ccccc1,98.1
benzyl,O=C(NC(O)Cc1ccccc1)c1ccccc1,O=[C]c1ccccc1 + [NH]C(O)Cc1ccccc1,98.1
aminomethyl,NCC(O)NC(=O)c1ccccc1,[NH]C(O)CN + O=[C]c1ccccc1,99.2
hydroxymethyl,O=C(NC(O)CO)c1ccccc1,O=[C]c1ccccc1 + [NH]C(O)CO,100.0